**Enthalpies of isomers (calculated, gas phase, 298.15 K, from a machine-learned potential, ±0.3 kcal/mol)**

**C12H19N5O4S2**

| isomer | enthalpy above the lowest of these (kcal/mol) |
| --- | --- |
| NN[C@@]12CCC[C@@H](S(N)(=O)=O)[C@H]1N[C@@H](OC(=O)c1cc[nH]c1)S2 | 8.3 |
| NN[C@@]12CCC[C@@H](S(N)(=O)=O)[C@H]1N[C@H](OC(=O)c1cc[nH]c1)S2 | 6.4 |
| NN[C@@]12CCC[C@H](S(N)(=O)=O)[C@@H]1N[C@@H](OC(=O)c1cc[nH]c1)S2 | 1.5 |
| NN[C@@]12CCC[C@@H](S(N)(=O)=O)[C@@H]1N[C@@H](OC(=O)c1cc[nH]c1)S2 | 0.0 |

**C9H14N2O5S3**

| isomer | enthalpy above the lowest of these (kcal/mol) |
| --- | --- |
| CC(=O)[C@@H]1SCC[C@H](S(C)(=O)=O)[C@@H]1S(=O)(=O)NC#N | 5.0 |
| CC(=O)[C@@H]1SCC[C@H](S(C)(=O)=O)[C@H]1S(=O)(=O)NC#N | 3.3 |
| CC(=O)[C@@H]1SCC[C@@H](S(C)(=O)=O)[C@H]1S(=O)(=O)NC#N | 1.8 |
| CC(=O)[C@@H]1SCC[C@@H](S(C)(=O)=O)[C@@H]1S(=O)(=O)NC#N | 0.0 |